**Vibrations of C[C@@H]1C[C@H](NCO)N(C(=O)O)[C@@H](C(=O)CBr)CN1, C10H18BrN3O4, calculated (gas phase, harmonic)**

Frequencies (harmonic, cm-1): 28, 51, 80, 86, 95, 101, 128, 136, 151, 165, 175, 198, 230, 240, 247, 271, 299, 338, 348, 391, 430, 456, 476, 511, 525, 542, 549, 588, 617, 628, 647, 674, 737, 745, 775, 786, 796, 853, 872, 928, 934, 961, 967, 1017, 1035, 1060, 1066, 1085, 1096, 1123, 1141, 1149, 1156, 1167, 1185, 1200, 1216, 1223, 1265, 1276, 1294, 1296, 1310, 1324, 1365, 1371, 1374, 1390, 1414, 1418, 1424, 1431, 1440, 1449, 1490, 1493, 1499, 1506, 1508, 1511, 1514, 1520, 1764, 1802, 2933, 2989, 3036, 3036, 3042, 3053, 3066, 3090, 3093, 3112, 3118, 3126, 3128, 3153, 3527, 3531, 3746, 3801
Zero-point energy: 8.165 eV
Entropy at 298.15 K (vibrations below 60 cm^-1 counted as 60): 579.0 J/(mol K)
Rotational constants (GHz): 0.450, 0.209, 0.174